Calculated electron affinities of radicals (gas phase, 298.15 K, from a machine-learned potential, ±0.5 kcal/mol):

{"radical": "CC(C)(C)COC(=O)[CH]C(F)F", "anion": "CC(C)(C)COC(=O)[CH-]C(F)F", "electron_affinity_kcal_per_mol": 60.0}
{"radical": "CC(C)(C)COC(=O)[CH]C=O", "anion": "CC(C)(C)COC(=O)[CH-]C=O", "electron_affinity_kcal_per_mol": 67.0}